**Acidities, calculated (gas phase, 298.15 K, ±0.5 kcal/mol)**

C=CCCC(=O)Cl:

ion formed	atom	deprotonation enthalpy (kcal/mol)
C=CC[CH-]C(=O)Cl	C	348.6

C=CCOC(=O)NCO:

ion formed	atom	deprotonation enthalpy (kcal/mol)
C=CCOC(=O)[N-]CO	N	352.9
C=CCOC(=O)NC[O-]	O	363.9

CS(=O)(=O)CNCCl:

ion formed	atom	deprotonation enthalpy (kcal/mol)
[CH2-]S(=O)(=O)CNCCl	C	360.0
CS(=O)(=O)[CH-]NCCl	C	360.5